# Calculated conformers of Fc1ccc(C2CC2)[nH]1 (gas phase, atoms numbered as in the SMILES, hydrogens last, machine-learned potential, ±0.004 eV)

conformer: shape | ΔE (eV)
1: C4-C5-C6-C7 102° | 0.000
2: C4-C5-C6-C7 35° | 0.063